**Electron affinities of radicals (calculated, isolated molecules, 298.15 K, ±0.5 kcal/mol)**

| radical | anion | electron affinity (kcal/mol) |
| --- | --- | --- |
| C=C(C)C(C[NH])CS(C)(=O)=O | C=C(C)C(C[NH-])CS(C)(=O)=O | 39.1 |
| C=C(C)C([CH]S(C)(=O)=O)CN | C=C(C)C([CH-]S(C)(=O)=O)CN | 49.9 |
| [CH2]S(=O)(=O)CC(CN)C(=C)C | C=C(C)C(CN)CS([CH2-])(=O)=O | 51.9 |
| NCC(O)C[S] | NCC(O)C[S-] | 56.9 |